## Isomers of C14H17NO, computed (gas phase, 298.15 K, ±0.3 kcal/mol)

isomer                    relative enthalpy (kcal/mol)
CC#CC/N=C(\CCc1ccccc1)OC  0.0
CC#CC/N=C(/CCc1ccccc1)OC  4.5